Deprotonation enthalpies, computed (isolated molecules, 298.15 K, from a machine-learned potential, ±2 kJ/mol)

**C#CCCC(=O)Cc1ccc(C#N)cc1**

ion formed	atom	deprotonation enthalpy (kJ/mol)
C#CCCC(=O)[CH-]c1ccc(C#N)cc1	C	1397.3
C#CC[CH-]C(=O)Cc1ccc(C#N)cc1	C	1458.2
[C-]#CCCC(=O)Cc1ccc(C#N)cc1	C	1518.6

**CC(=O)OCC(C)CS(C)(=O)=O**

ion formed	atom	deprotonation enthalpy (kJ/mol)
[CH2-]C(=O)OCC(C)CS(C)(=O)=O	C	1493.4
[CH2-]S(=O)(=O)CC(C)COC(C)=O	C	1522.5
CC(=O)OCC(C)[CH-]S(C)(=O)=O	C	1525.9

**CC(C)c1c[nH]c2cc(Cl)ccc12**

ion formed	atom	deprotonation enthalpy (kJ/mol)
CC(C)c1c[n-]c2cc(Cl)ccc12	N	1438.1